Computed vibrations of CC(C)/C=C/[C@H](C=O)CO, C8H14O2 (isolated molecules, harmonic)

Vibrational wavenumbers, cm⁻¹: 29, 63, 84, 104, 139, 177, 215, 228, 262, 275, 313, 338, 403, 450, 467, 510, 540, 690, 845, 848, 871, 931, 933, 965, 975, 1000, 1041, 1087, 1107, 1128, 1137, 1179, 1203, 1222, 1234, 1301, 1328, 1344, 1350, 1389, 1393, 1402, 1416, 1420, 1436, 1494, 1497, 1507, 1509, 1517, 1713, 1766, 2942, 3020, 3030, 3031, 3035, 3038, 3102, 3107, 3109, 3115, 3118, 3120, 3131, 3812
Zero-point energy: 130.8 kcal/mol
Entropy at 298.15 K (vibrations below 60 cm^-1 counted as 60): 451.8 J/(mol K)
Rotational constants (GHz): 2.733, 0.530, 0.464